**Computed geometry and vibrations (isolated molecules, Å, at the energy minimum)**

CN(C)[C@H](O)COC(F)(F)F, C5H10F3NO2:

Frequencies (harmonic, cm-1): 19, 51, 77, 101, 146, 215, 218, 238, 260, 290, 330, 355, 430, 441, 473, 547, 602, 627, 641, 692, 848, 912, 915, 1068, 1077, 1080, 1101, 1119, 1132, 1189, 1199, 1218, 1274, 1280, 1281, 1315, 1346, 1380, 1404, 1445, 1462, 1488, 1493, 1508, 1512, 1517, 1529, 2998, 3013, 3031, 3084, 3088, 3101, 3128, 3136, 3155, 3825
Zero-point energy: 103.5 kcal/mol
Entropy at 298.15 K (vibrations below 60 cm^-1 counted as 60): 452.6 J/(mol K)
Rotational constants (GHz): 2.546, 0.483, 0.472

21
CN(C)[C@H](O)COC(F)(F)F
C 0.744 0.414 -0.683
C -0.709 -1.414 2.213
F 1.614 3.581 -1.851
C -0.072 0.203 0.576
C 1.547 2.262 -1.888
H 0.488 0.636 1.410
C -1.085 -1.897 -0.097
H 0.225 0.042 -1.563
H -1.077 -2.954 0.162
H -0.059 -0.896 2.915
H -0.697 -1.803 -1.108
F 2.792 1.779 -1.958
O -1.333 0.852 0.463
F 0.934 1.904 -3.022
H -0.667 -2.480 2.430
H -2.119 -1.539 -0.083
H -1.737 -1.066 2.363
O 0.896 1.843 -0.798
H -1.172 1.775 0.249
N -0.235 -1.189 0.854
H 1.721 -0.054 -0.583

NC[C@H]1O[C@H]1c1ccncc1, C8H10N2O:

Frequencies (harmonic, cm-1): 44, 54, 118, 164, 230, 264, 280, 384, 390, 453, 475, 557, 637, 675, 755, 792, 824, 838, 858, 897, 912, 978, 985, 1007, 1008, 1048, 1084, 1088, 1102, 1115, 1165, 1201, 1229, 1241, 1256, 1293, 1313, 1354, 1385, 1424, 1444, 1490, 1517, 1534, 1608, 1650, 1663, 3031, 3089, 3130, 3147, 3171, 3175, 3188, 3213, 3507, 3597
Zero-point energy: 108.7 kcal/mol
Entropy at 298.15 K (vibrations below 60 cm^-1 counted as 60): 409.1 J/(mol K)
Rotational constants (GHz): 1.980, 0.766, 0.700

21
NC[C@H]1O[C@H]1c1ccncc1
N -2.536 -0.869 0.024
H 1.641 -0.388 -1.520
C 0.641 -1.111 0.927
C 0.877 0.249 0.382
H -1.774 -2.411 -1.147
C 0.805 2.632 0.617
C -0.452 -1.973 0.449
C 1.574 1.760 -1.337
H 0.201 1.268 2.161
H -0.855 -2.692 1.154
H -2.256 0.045 0.356
H 0.581 3.517 1.198
H 0.973 -1.257 1.950
C 0.588 1.371 1.155
O 0.903 -2.217 0.066
H 1.973 1.944 -2.326
N 1.288 2.843 -0.611
H -3.286 -0.724 -0.636
H -0.872 -0.911 -1.348
C 1.388 0.455 -0.894
C -1.405 -1.530 -0.621